Computed enthalpies of isomers (isolated molecules, 298.15 K, from a machine-learned potential, ±0.01 eV)

C11H20O:

isomer: relative enthalpy (eV)
- CO[C@@]12CCCCC[C@@H]1CCC2: 0.000
- CO[C@@]12CCCCC[C@H]1CCC2: 0.081

C8H11NO3:

- C=C(C)/C(O)=C/C(=O)CC(N)=O: 0.000
- C=C(C)/C(O)=C\C(=O)CC(N)=O: 0.562

C12H24N2O:

- CO[C@@]12CCNCCC[C@H]1CCNCC2: 0.000
- CO[C@@]12CCNCCC[C@@H]1CCNCC2: 0.040

C10H18N2O5S:

- CC[C@@](C)(CS(C)(=O)=O)c1nnoc1[C@@H](O)OC: 0.000
- CC[C@@](C)(CS(C)(=O)=O)c1nnoc1[C@H](O)OC: 0.097